**Effects of one substituent, calculated (isolated molecules, 298.15 K, machine-learned potential, ±0.5 kcal/mol)**

Bond dissociation enthalpy

substituent,molecule,product,bond dissociation enthalpy (kcal/mol)
cyano,N#CCC(N)CC(F)(F)F,N#CCC(N)[CH]C(F)(F)F + [H],101.9
carboxy,NC(CC(=O)O)CC(F)(F)F,NC([CH]C(F)(F)F)CC(=O)O + [H],101.9
chloro,NC(CCl)CC(F)(F)F,NC([CH]C(F)(F)F)CCl + [H],101.9
acetamido,CC(=O)NCC(N)CC(F)(F)F,CC(=O)NCC(N)[CH]C(F)(F)F + [H],102.1
dimethylamino,CN(C)CC(N)CC(F)(F)F,CN(C)CC(N)[CH]C(F)(F)F + [H],102.3
hydroxy,NC(CO)CC(F)(F)F,NC([CH]C(F)(F)F)CO + [H],102.3
methoxycarbonyl,COC(=O)CC(N)CC(F)(F)F,COC(=O)CC(N)[CH]C(F)(F)F + [H],102.3
formyl,NC(CC=O)CC(F)(F)F,NC([CH]C(F)(F)F)CC=O + [H],102.6

substituent,molecule,product,bond dissociation enthalpy (kcal/mol)
hydroxymethyl,O=C(CC1CC1)c1cccc(CO)c1,O=C(CC1CC1)c1c[c]cc(CO)c1 + [H],112.4
acetamido,CC(=O)Nc1cccc(C(=O)CC2CC2)c1,CC(=O)Nc1c[c]cc(C(=O)CC2CC2)c1 + [H],112.7
methylthio,CSc1cccc(C(=O)CC2CC2)c1,CSc1c[c]cc(C(=O)CC2CC2)c1 + [H],112.8
methoxy,COc1cccc(C(=O)CC2CC2)c1,COc1c[c]cc(C(=O)CC2CC2)c1 + [H],112.8
chloro,O=C(CC1CC1)c1cccc(Cl)c1,O=C(CC1CC1)c1c[c]cc(Cl)c1 + [H],112.9
hydroxy,O=C(CC1CC1)c1cccc(O)c1,O=C(CC1CC1)c1c[c]cc(O)c1 + [H],112.9
fluoro,O=C(CC1CC1)c1cccc(F)c1,O=C(CC1CC1)c1c[c]cc(F)c1 + [H],113.1
cyano,N#Cc1cccc(C(=O)CC2CC2)c1,N#Cc1c[c]cc(C(=O)CC2CC2)c1 + [H],113.4

Proton affinity

substituent,molecule,product,proton affinity (kcal/mol)
formyl,O=Cc1cccnc1Cl,O=Cc1ccc[nH+]c1Cl,209.6
hydroxy,Oc1cccnc1Cl,Oc1ccc[nH+]c1Cl,213.9
methoxycarbonyl,COC(=O)c1cccnc1Cl,COC(=O)c1ccc[nH+]c1Cl,216.0
acetoxy,CC(=O)Oc1cccnc1Cl,CC(=O)Oc1ccc[nH+]c1Cl,216.3
methyl,Cc1cccnc1Cl,Cc1ccc[nH+]c1Cl,218.9
methylthio,CSc1cccnc1Cl,CSc1ccc[nH+]c1Cl,220.8
isopropyl,CC(C)c1cccnc1Cl,CC(C)c1ccc[nH+]c1Cl,221.0
tert-butyl,CC(C)(C)c1cccnc1Cl,CC(C)(C)c1ccc[nH+]c1Cl,221.8